Reaction enthalpies from bond strengths (calculated, gas phase, 298.15 K, bond dissociation enthalpies in kJ/mol, from a machine-learned potential, ±2 kJ/mol):

Nc1cccc(OCCO)c1 + OO (hydrogen peroxide) -> OCCOO + Nc1cccc(O)c1: ΔH -15.4 kJ/mol
  broken: O-C in Nc1cccc(OCCO)c1 427.7, O-O in OO (hydrogen peroxide) 209.5
  formed: O-O in OCCOO 185.8, C-O in Nc1cccc(O)c1 466.8

Nc1cccc(OCO)c1 + CCl (chloromethane) -> C (methane) + Nc1cccc(OCO)c1Cl: ΔH -19.9 kJ/mol
  broken: H-C in Nc1cccc(OCO)c1 475.3, C-Cl in CCl (chloromethane) 349.7
  formed: H-C in C (methane) 438.0, C-Cl in Nc1cccc(OCO)c1Cl 406.9